# Computed conformers of C=C(C)[C@@H]1CCC=C[C@@H]1NC(C)=O (gas phase, atoms numbered as in the SMILES, hydrogens last, machine-learned potential, ±0.004 eV)

conformer,shape,energy above the lowest (eV)
1,C1-C2-C4-C5 18°; C8-C9-N10-C11 136°; C9-N10-C11-C12 175°,0.000
2,C1-C2-C4-C5 93°; C8-C9-N10-C11 88°; C9-N10-C11-C12 -178°,0.090
3,C1-C2-C4-C5 92°; C8-C9-N10-C11 145°; C9-N10-C11-C12 171°,0.103
4,C1-C2-C4-C5 -143°; C8-C9-N10-C11 121°; C9-N10-C11-C12 -175°,0.132
5,C1-C2-C4-C5 -119°; C8-C9-N10-C11 163°; C9-N10-C11-C12 168°,0.162